Enthalpies of homolysis, calculated (isolated molecules, 298.15 K, from a machine-learned potential, ±2 kJ/mol)

CNC1CC(P(C)C)CC(CN)Cc2nnsc21:

bond: radicals formed | enthalpy of homolysis (kJ/mol)
C-P: CNC1C[CH]CC(CN)Cc2nnsc21 + C[P]C | 284.1
C-N: C[NH] + CP(C)C1C[CH]c2snnc2CC(CN)C1 | 305.3
C-P: CNC1CC([P]C)CC(CN)Cc2nnsc21 + [CH3] | 313.3
C-C: CNC1CC(P(C)C)C[CH]Cc2nnsc21 + [CH2]N | 335.7
C-H: CN[C]1CC(P(C)C)CC(CN)Cc2nnsc21 + [H] | 341.4
C-N: [CH3] + CP(C)C1CC(CN)Cc2nnsc2C([NH])C1 | 350.1
C-N: [CH2]C1Cc2nnsc2C(NC)CC(P(C)C)C1 + [NH2] | 359.0
C-H: CNC1C[C](P(C)C)CC(CN)Cc2nnsc21 + [H] | 383.2
C-H: [CH2]NC1CC(P(C)C)CC(CN)Cc2nnsc21 + [H] | 392.5
C-H: CNC1CC(P(C)C)CC([CH]N)Cc2nnsc21 + [H] | 394.8
C-H: CNC1CC(P(C)C)[CH]C(CN)Cc2nnsc21 + [H] | 395.5
C-H: CNC1CC(P(C)C)CC(CN)[CH]c2nnsc21 + [H] | 400.7
C-H: CNC1CC(P(C)C)C[C](CN)Cc2nnsc21 + [H] | 402.0
N-H: C[N]C1CC(P(C)C)CC(CN)Cc2nnsc21 + [H] | 402.3
C-H: [CH2]P(C)C1CC(CN)Cc2nnsc2C(NC)C1 + [H] | 408.4
C-H: CNC1[CH]C(P(C)C)CC(CN)Cc2nnsc21 + [H] | 410.9
N-H: CNC1CC(P(C)C)CC(C[NH])Cc2nnsc21 + [H] | 413.7

Sc1cccc(C2CC2)n1:

S-H: [S]c1cccc(C2CC2)n1 + [H] | 358.2
C-S: [SH] + [c]1cccc(C2CC2)n1 | 362.7
C-H: Sc1cccc([C]2CC2)n1 + [H] | 422.6
C-H: Sc1cccc(C2[CH]C2)n1 + [H] | 455.8
C-C: Sc1ccc[c]n1 + [CH]1CC1 | 467.0
C-H: Sc1c[c]cc(C2CC2)n1 + [H] | 469.0
C-H: Sc1cc[c]c(C2CC2)n1 + [H] | 476.7
C-H: Sc1[c]ccc(C2CC2)n1 + [H] | 477.5

CN(C)c1cnc([N+](=O)[O-])nc1:

C-N: CN(C)c1cn[c]nc1 + O=[N+][O-] | 278.8
C-N: [CH3] + C[N]c1cnc([N+](=O)[O-])nc1 | 307.6
C-H: [CH2]N(C)c1cnc([N+](=O)[O-])nc1 + [H] | 381.5
C-N: C[N]C + O=[N+]([O-])c1nc[c]cn1 | 417.0
C-H: CN(C)c1[c]nc([N+](=O)[O-])nc1 + [H] | 441.2

COP(=O)(O)OCc1ccncc1:

C-O: COP([O])(=O)O + [CH2]c1ccncc1 | 335.7
C-H: COP(=O)(O)O[CH]c1ccncc1 + [H] | 362.9
C-O: [CH3] + [O]P(=O)(O)OCc1ccncc1 | 383.5
C-H: [CH2]OP(=O)(O)OCc1ccncc1 + [H] | 419.4
C-C: [CH2]OP(=O)(O)OC + [c]1ccncc1 | 427.8
C-H: COP(=O)(O)OCc1c[c]ncc1 + [H] | 450.4
O-P: CO[P](=O)O + [O]Cc1ccncc1 | 471.8
O-P: C[O] + O=[P](O)OCc1ccncc1 | 473.5
C-H: COP(=O)(O)OCc1[c]cncc1 + [H] | 474.4
O-H: COP([O])(=O)OCc1ccncc1 + [H] | 485.5
O-P: CO[P](=O)OCc1ccncc1 + [OH] | 518.5

CC(=O)c1cc[nH]n1:

C-C: [CH3] + O=[C]c1cc[nH]n1 | 366.2
C-H: [CH2]C(=O)c1cc[nH]n1 + [H] | 401.4
C-C: C[C]=O + [c]1cc[nH]n1 | 436.0
N-H: CC(=O)C1=N[N]C=C1 + [H] | 460.4
C-H: CC(=O)c1c[c][nH]n1 + [H] | 501.4
C-H: CC(=O)c1[c]c[nH]n1 + [H] | 511.2

C=CC=C(CC(=O)O)C(=O)c1ccncc1:

C-C: [CH2]C(=CC=C)C(=O)c1ccncc1 + O=[C]O | 321.1
C-H: C=CC=C([CH]C(=O)O)C(=O)c1ccncc1 + [H] | 342.4
C-C: C=CC=[C]C(=O)c1ccncc1 + [CH2]C(=O)O | 398.7
C-C: C=CC=C([C]=O)CC(=O)O + [c]1ccncc1 | 402.6
C-H: C=[C]C=C(CC(=O)O)C(=O)c1ccncc1 + [H] | 405.7
C-C: C=CC=[C]CC(=O)O + O=[C]c1ccncc1 | 407.0
C-H: C=C[C]=C(CC(=O)O)C(=O)c1ccncc1 + [H] | 430.2
C-H: C=CC=C(CC(=O)O)C(=O)c1c[c]ncc1 + [H] | 449.8
C-O: C=CC=C(C[C]=O)C(=O)c1ccncc1 + [OH] | 458.9
O-H: C=CC=C(CC([O])=O)C(=O)c1ccncc1 + [H] | 461.0
C-H: [CH]=CC=C(CC(=O)O)C(=O)c1ccncc1 + [H] | 468.7
C-H: C=CC=C(CC(=O)O)C(=O)c1[c]cncc1 + [H] | 476.0
C-C: [CH]=C + [CH]=C(CC(=O)O)C(=O)c1ccncc1 | 485.7

C#CCSCC(C)C:

C-S: C#C[CH2] + CC(C)C[S] | 257.2
C-S: C#CC[S] + [CH2]C(C)C | 317.8
C-C: C#CCS[CH2] + C[CH]C | 342.5
C-H: C#C[CH]SCC(C)C + [H] | 350.0
C-C: C#CCSC[CH]C + [CH3] | 364.2
C-H: C#CCS[CH]C(C)C + [H] | 394.6
C-H: C#CCSC[C](C)C + [H] | 399.9
C-H: C#CCSCC([CH2])C + [H] | 425.5
C-C: [C]#C + [CH2]SCC(C)C | 486.6
C-H: [C]#CCSCC(C)C + [H] | 557.5

C(Cc1nnn[nH]1)CC1CN1:

C-C: [CH2]CC1CN1 + [CH2]c1nnn[nH]1 | 362.4
C-H: [CH](CCC1CN1)c1nnn[nH]1 + [H] | 379.1
C-C: [CH2]Cc1nnn[nH]1 + [CH2]C1CN1 | 384.9
N-H: C(Cc1nnn[nH]1)CC1C[N]1 + [H] | 403.1
C-H: [CH](CCc1nnn[nH]1)C1CN1 + [H] | 405.9
C-H: [CH](Cc1nnn[nH]1)CC1CN1 + [H] | 409.2
C-C: [CH2]CCc1nnn[nH]1 + [CH]1CN1 | 425.8
C-H: C(C[C]1CN1)Cc1nnn[nH]1 + [H] | 438.4
C-H: [CH]1NC1CCCc1nnn[nH]1 + [H] | 450.0
N-H: C(CC1=NN=N[N]1)CC1CN1 + [H] | 470.4
C-C: [CH2]CCC1CN1 + [c]1nnn[nH]1 | 500.7